Bond strengths, calculated (isolated molecules, 298.15 K, ±0.02 eV):

c1cc2cc[nH]c2nn1:

bond: radicals formed | bond dissociation enthalpy (eV)
- C-H: [c]1cc2cc[nH]c2nn1 + [H] | 4.764
- C-H: [c]1cnnc2[nH]ccc12 + [H] | 4.844
- C-H: [c]1c[nH]c2nnccc12 + [H] | 5.192
- C-H: [c]1cc2ccnnc2[nH]1 + [H] | 5.167
- N-H: C1=Cc2ccnnc2[N]1 + [H] | 4.307

c1cc2ccc3c(c2nn1)CNCC3:

- C-H: [c]1cc2ccc3c(c2nn1)CNCC3 + [H] | 4.788
- C-H: [c]1cnnc2c3c(ccc12)CCNC3 + [H] | 4.823
- C-H: [c]1cc2c(c3nnccc13)CNCC2 + [H] | 4.909
- C-H: [c]1cc2ccnnc2c2c1CCNC2 + [H] | 4.877
- C-H: [CH]1NCCc2ccc3ccnnc3c21 + [H] | 3.223
- N-H: c1cc2ccc3c(c2nn1)C[N]CC3 + [H] | 4.127
- C-H: [CH]1Cc2ccc3ccnnc3c2CN1 + [H] | 3.990
- C-H: [CH]1CNCc2c1ccc1ccnnc21 + [H] | 3.737

c1cc2ccc3cncnc3c2nn1:

- C-H: [c]1cc2ccc3cncnc3c2nn1 + [H] | 4.783
- C-H: [c]1cnnc2c1ccc1cncnc12 + [H] | 4.837
- C-H: [c]1cc2cncnc2c2nnccc12 + [H] | 4.921
- C-H: [c]1cc2ccnnc2c2ncncc12 + [H] | 4.909
- C-H: [c]1ncnc2c1ccc1ccnnc12 + [H] | 4.592
- C-H: [c]1ncc2ccc3ccnnc3c2n1 + [H] | 4.731

c1cc2ccc3nccnc3c2cn1:

- C-H: [c]1cc2ccc3nccnc3c2cn1 + [H] | 4.698
- C-H: [c]1cncc2c1ccc1nccnc12 + [H] | 4.932
- C-H: [c]1cc2nccnc2c2cnccc12 + [H] | 4.922
- C-H: [c]1cc2ccncc2c2nccnc12 + [H] | 4.972
- C-H: [c]1cnc2c(ccc3ccncc32)n1 + [H] | 4.646
- C-H: [c]1cnc2ccc3ccncc3c2n1 + [H] | 4.643
- C-H: [c]1nccc2ccc3nccnc3c12 + [H] | 4.681

c1cc2ccncc2cn1:

- C-H: [c]1cc2ccncc2cn1 + [H] | 4.717
- C-H: [c]1cncc2cnccc12 + [H] | 4.938
- C-H: [c]1nccc2ccncc12 + [H] | 4.610

c1cc2ccoc2cn1:

- C-H: [c]1cc2ccoc2cn1 + [H] | 4.699
- C-H: [c]1cncc2occc12 + [H] | 4.929
- C-H: [c]1coc2cnccc12 + [H] | 5.226
- C-H: [c]1cc2ccncc2o1 + [H] | 5.181
- C-H: [c]1nccc2ccoc12 + [H] | 4.660

c1cc2ccoc2nn1:

- C-H: [c]1cc2ccoc2nn1 + [H] | 4.764
- C-H: [c]1cnnc2occc12 + [H] | 4.857
- C-H: [c]1coc2nnccc12 + [H] | 5.210
- C-H: [c]1cc2ccnnc2o1 + [H] | 5.186

c1cc2ccsc2cn1:

- C-H: [c]1cc2ccsc2cn1 + [H] | 4.706
- C-H: [c]1cncc2sccc12 + [H] | 4.920
- C-H: [c]1csc2cnccc12 + [H] | 5.038
- C-H: [c]1cc2ccncc2s1 + [H] | 5.074
- C-H: [c]1nccc2ccsc12 + [H] | 4.629